Reaction energies (calculated, gas phase, 298.15 K, machine-learned potential, ±3 kJ/mol):

reaction,type,heat of reaction (kJ/mol),Gibbs energy of reaction (kJ/mol)
CCc1ccc(CN)nc1 + ClCl = CCc1cnc(CN)cc1Cl + Cl,chlorination of the aromatic ring,-126.6,-123.0
CCc1ccc(CN)nc1 + O[N+](=O)[O-] = CCc1cnc(CN)c([N+](=O)[O-])c1 + O,nitration of the aromatic ring with nitric acid,-114.0,-106.0
CCc1ccc(CN)nc1 + O[N+](=O)[O-] = CCc1ccc(CN)nc1[N+](=O)[O-] + O,nitration of the aromatic ring with nitric acid,-118.6,-111.6
CCc1ccc(CN)nc1 + ClCl = CCc1ccc(CN)nc1Cl + Cl,chlorination of the aromatic ring,-132.8,-129.0
CCc1ccc(CN)nc1 + ClCl = NCc1ccc(CCCl)cn1 + Cl,chlorination of a saturated carbon,-119.2,-117.4
CCc1ccc(CN)nc1 + ClCl = CC(Cl)c1ccc(CN)nc1 + Cl,chlorination of a saturated carbon,-124.3,-120.8